# Calculated bonds broken and formed (gas phase, 298.15 K, bond dissociation enthalpies in kJ/mol, from a machine-learned potential, ±2 kJ/mol)

NC(=O)C1CCCC1N + O (water) -> NC(=O)O + NC1CCCC1 (aminocyclopentane): ΔH 0 kJ/mol
  broken: C-C in NC(=O)C1CCCC1N 368, O-H in O (water) 496
  formed: C-O in NC(=O)O 457, C-H in NC1CCCC1 (aminocyclopentane) 407

NC(=O)C1CCCC1OS(=O)(=O)O + Cl (hydrogen chloride) -> NC(=O)C1CC(Cl)CC1OS(=O)(=O)O + [H][H] (hydrogen): ΔH 61 kJ/mol
  broken: C-H in NC(=O)C1CCCC1OS(=O)(=O)O 411, Cl-H in Cl (hydrogen chloride) 431
  formed: C-Cl in NC(=O)C1CC(Cl)CC1OS(=O)(=O)O 346, H-H in [H][H] (hydrogen) 435

NC(=O)C1CCCC1[N+](=O)[O-] + S (hydrogen sulfide) -> NC(=O)C1CCCC1S + O=[NH+][O-]: ΔH 37 kJ/mol
  broken: C-N in NC(=O)C1CCCC1[N+](=O)[O-] 259, S-H in S (hydrogen sulfide) 380
  formed: C-S in NC(=O)C1CCCC1S 308, N-H in O=[NH+][O-] 294